## Bond strengths (computed, gas phase, 298.15 K, some bonds left out, machine-learned potential, ±0.5 kcal/mol)

### NCSC(=O)CBr

| bond | radicals formed | bond dissociation enthalpy (kcal/mol) |
| --- | --- | --- |
| N-H | [NH]CSC(=O)CBr + hydrogen atom, [H] | 103.0 |
| C-H | N[CH]SC(=O)CBr + hydrogen atom, [H] | 91.2 |
| C-H | NCSC(=O)[CH]Br + hydrogen atom, [H] | 91.2 |
| C-N | amino radical, [NH2] + [CH2]SC(=O)CBr | 82.9 |
| C-C | NCS[C]=O + [CH2]Br | 79.1 |
| C-S | NC[S] + O=[C]CBr | 75.1 |
| C-S | [CH2]N + O=C([S])CBr | 71.4 |
| C-Br | [CH2]C(=O)SCN + bromine atom, [Br] | 61.9 |

### N#CCCC(CCN)c1ccccc1

| bond | radicals formed | bond dissociation enthalpy (kcal/mol) |
| --- | --- | --- |
| C-C | [C]#N + [CH2]CC(CCN)c1ccccc1 | 121.2 |
| C-H | N#CCCC(CCN)c1cc[c]cc1 + hydrogen atom, [H] | 112.4 |
| C-H | N#CCCC(CCN)c1c[c]ccc1 + hydrogen atom, [H] | 111.6 |
| C-H | N#CCCC(CCN)c1[c]cccc1 + hydrogen atom, [H] | 111.0 |
| C-C | N#CCC[CH]CCN + phenyl radical, [c]1ccccc1 | 101.9 |
| C-H | N#CC[CH]C(CCN)c1ccccc1 + hydrogen atom, [H] | 100.6 |
| N-H | N#CCCC(CC[NH])c1ccccc1 + hydrogen atom, [H] | 99.8 |
| C-H | N#CCCC([CH]CN)c1ccccc1 + hydrogen atom, [H] | 98.5 |
| C-H | N#C[CH]CC(CCN)c1ccccc1 + hydrogen atom, [H] | 93.3 |
| C-H | N#CCCC(C[CH]N)c1ccccc1 + hydrogen atom, [H] | 91.0 |
| C-H | N#CCC[C](CCN)c1ccccc1 + hydrogen atom, [H] | 89.1 |
| C-N | [CH2]CC(CCC#N)c1ccccc1 + amino radical, [NH2] | 84.8 |
| C-C | [CH2]C#N + [CH2]C(CCN)c1ccccc1 | 83.4 |
| C-C | [CH2]C(CCC#N)c1ccccc1 + [CH2]N | 81.6 |
| C-C | [CH2]CC#N + NCC[CH]c1ccccc1 | 78.7 |
| C-C | N#CCC[CH]c1ccccc1 + [CH2]CN | 78.0 |

### CC#C[Si](C)(C)C

| bond | radicals formed | bond dissociation enthalpy (kcal/mol) |
| --- | --- | --- |
| C-Si | [C]#CC + C[Si](C)C | 133.6 |
| C-C | methyl radical, [CH3] + [C]#C[Si](C)(C)C | 124.0 |
| C-H | [CH2][Si](C)(C)C#CC + hydrogen atom, [H] | 101.8 |
| C-Si | CC#C[Si](C)C + methyl radical, [CH3] | 92.1 |
| C-H | [CH2]C#C[Si](C)(C)C + hydrogen atom, [H] | 90.3 |

### O=C(O)C1NCC1Cl

| bond | radicals formed | bond dissociation enthalpy (kcal/mol) |
| --- | --- | --- |
| O-H | [O]C(=O)C1NCC1Cl + hydrogen atom, [H] | 110.7 |
| C-O | O=[C]C1NCC1Cl + hydroxyl radical, [OH] | 109.8 |
| C-H | O=C(O)C1NC[C]1Cl + hydrogen atom, [H] | 98.6 |
| N-H | O=C(O)C1[N]CC1Cl + hydrogen atom, [H] | 96.4 |
| C-H | O=C(O)C1N[CH]C1Cl + hydrogen atom, [H] | 94.3 |
| C-C | O=[C]O + ClC1[CH]NC1 | 85.7 |
| C-Cl | O=C(O)C1[CH]CN1 + chlorine atom, [Cl] | 84.8 |
| C-H | O=C(O)[C]1NCC1Cl + hydrogen atom, [H] | 83.9 |

### CC(C)c1cccc2ccc(C3CC3)cc12

| bond | radicals formed | bond dissociation enthalpy (kcal/mol) |
| --- | --- | --- |
| C-H | CC(C)c1cc[c]c2ccc(C3CC3)cc12 + hydrogen atom, [H] | 113.1 |
| C-C | CC(C)c1cccc2cc[c]cc12 + [CH]1CC1 | 112.8 |
| C-H | CC(C)c1cccc2[c]cc(C3CC3)cc12 + hydrogen atom, [H] | 112.7 |
| C-H | CC(C)c1c[c]cc2ccc(C3CC3)cc12 + hydrogen atom, [H] | 112.5 |
| C-H | CC(C)c1cccc2c[c]c(C3CC3)cc12 + hydrogen atom, [H] | 112.1 |
| C-H | CC(C)c1[c]ccc2ccc(C3CC3)cc12 + hydrogen atom, [H] | 111.3 |
| C-H | CC(C)c1cccc2ccc(C3CC3)[c]c12 + hydrogen atom, [H] | 111.0 |
| C-H | CC(C)c1cccc2ccc(C3[CH]C3)cc12 + hydrogen atom, [H] | 108.1 |
| C-H | [CH2]C(C)c1cccc2ccc(C3CC3)cc12 + hydrogen atom, [H] | 102.1 |
| C-C | isopropyl radical, C[CH]C + [c]1cccc2ccc(C3CC3)cc12 | 99.7 |
| C-H | CC(C)c1cccc2ccc([C]3CC3)cc12 + hydrogen atom, [H] | 96.6 |
| C-H | C[C](C)c1cccc2ccc(C3CC3)cc12 + hydrogen atom, [H] | 89.1 |
| C-C | methyl radical, [CH3] + C[CH]c1cccc2ccc(C3CC3)cc12 | 74.9 |

### O=CCC(CC1CO1)c1ccc([N+](=O)[O-])cc1

| bond | radicals formed | bond dissociation enthalpy (kcal/mol) |
| --- | --- | --- |
| C-H | O=CCC(CC1CO1)c1c[c]c([N+](=O)[O-])cc1 + hydrogen atom, [H] | 115.4 |
| C-H | O=CCC(CC1CO1)c1[c]cc([N+](=O)[O-])cc1 + hydrogen atom, [H] | 112.8 |
| C-H | O=CCC(CC1[CH]O1)c1ccc([N+](=O)[O-])cc1 + hydrogen atom, [H] | 104.0 |
| C-H | O=CCC(C[C]1CO1)c1ccc([N+](=O)[O-])cc1 + hydrogen atom, [H] | 102.7 |
| C-C | O=CC[CH]CC1CO1 + O=[N+]([O-])c1cc[c]cc1 | 102.5 |
| C-H | O=CCC([CH]C1CO1)c1ccc([N+](=O)[O-])cc1 + hydrogen atom, [H] | 98.6 |
| C-C | [CH2]C(CC=O)c1ccc([N+](=O)[O-])cc1 + [CH]1CO1 | 96.8 |
| C-H | O=C[CH]C(CC1CO1)c1ccc([N+](=O)[O-])cc1 + hydrogen atom, [H] | 91.7 |
| C-H | O=[C]CC(CC1CO1)c1ccc([N+](=O)[O-])cc1 + hydrogen atom, [H] | 89.8 |
| C-H | O=CC[C](CC1CO1)c1ccc([N+](=O)[O-])cc1 + hydrogen atom, [H] | 87.2 |
| C-C | formyl radical, [CH]=O + [CH2]C(CC1CO1)c1ccc([N+](=O)[O-])cc1 | 83.5 |
| C-C | O=CC[CH]c1ccc([N+](=O)[O-])cc1 + [CH2]C1CO1 | 74.7 |
| C-C | [CH2]C=O + O=[N+]([O-])c1ccc([CH]CC2CO2)cc1 | 70.1 |

### O=CCC=NCC=O

| bond | radicals formed | bond dissociation enthalpy (kcal/mol) |
| --- | --- | --- |
| C-H | O=CC[C]=NCC=O + hydrogen atom, [H] | 97.8 |
| C-H | O=[C]CN=CCC=O + hydrogen atom, [H] | 89.8 |
| C-H | O=[C]CC=NCC=O + hydrogen atom, [H] | 89.6 |
| C-H | O=C[CH]C=NCC=O + hydrogen atom, [H] | 84.5 |
| C-C | [CH2]C=O + [CH]=NCC=O | 83.1 |
| C-H | O=C[CH]N=CCC=O + hydrogen atom, [H] | 83.1 |
| C-C | formyl radical, [CH]=O + [CH2]C=NCC=O | 71.3 |
| C-C | [CH2]N=CCC=O + formyl radical, [CH]=O | 70.6 |
| C-N | [N]=CCC=O + [CH2]C=O | 67.5 |